## Enthalpies of isomers (computed, gas phase, 298.15 K)

### C10H12O2S3 (±0.2 kcal/mol)

| isomer | ΔH relative to the lowest isomer listed (kcal/mol) |
| --- | --- |
| C=C[C@@H](S/C=C/S(C)(=O)=O)c1cccs1 | 0.0 |
| C=C[C@@H](S/C=C\S(C)(=O)=O)c1cccs1 | 1.7 |

### C14H26N2O (±0.3 kcal/mol)

| isomer | ΔH relative to the lowest isomer listed (kcal/mol) |
| --- | --- |
| C1CC[C@@H](C[C@@H]2CNC[C@@H]3CNCC[C@@H]32)OC1 | 0.0 |
| C1CC[C@@H](C[C@@H]2CNC[C@@H]3CNCC[C@H]32)OC1 | 2.6 |
| C1CC[C@@H](C[C@@H]2CNC[C@H]3CNCC[C@@H]32)OC1 | 4.7 |

### C4H7N5O (±0.5 kcal/mol)

| isomer | ΔH relative to the lowest isomer listed (kcal/mol) |
| --- | --- |
| CN/C(=N/O)c1nnc[nH]1 | 0.0 |
| C=Cn1nnnc1OCN | 5.7 |
| Cc1nnn(/C=N/O)c1N | 15.1 |
| NCc1ncnnc1NO | 18.0 |
| CNc1cc(NO)nnn1 | 28.5 |

### C4H7F2NS (±0.18 kcal/mol)

| isomer | ΔH relative to the lowest isomer listed (kcal/mol) |
| --- | --- |
| C/N=C(\CS)C(F)F | 0.0 |
| C/N=C(/CS)C(F)F | 2.8 |